Bond strengths of CSCC(=O)OCC=O, calculated (gas phase, 298.15 K, ±2 kJ/mol)

bond: radicals formed, bond dissociation enthalpy (kJ/mol)
C-S: [CH3] + O=CCOC(=O)C[S], 315
C-S: C[S] + [CH2]C(=O)OCC=O, 286
C-C: [CH2]SC + O=[C]OCC=O, 363
C-O: CSC[C]=O + [O]CC=O, 416
C-O: CSCC([O])=O + [CH2]C=O, 323
C-C: [CH2]OC(=O)CSC + [CH]=O, 339
C-H: [CH2]SCC(=O)OCC=O + [H], 397
C-H: CS[CH]C(=O)OCC=O + [H], 359
C-H: CSCC(=O)O[CH]C=O + [H], 371
C-H: CSCC(=O)OC[C]=O + [H], 374